## Conformers of C[C@@]1(Cl)[C@@](C#CC#N)(OC(=O)O)[C@]1(C)C(N)=O (calculated, gas phase, atoms numbered as in the SMILES, hydrogens last, ±0.1 kcal/mol)

{"conformer": "1", "shape": "C2-C4-O9-C10 144°; C4-O9-C10-O11 -1°; O9-C10-O12-H21 -179°; C4-C13-C15-N16 55°; C13-C15-N16-H25 -4°", "delta_e_kcal_per_mol": 0.00}
{"conformer": "2", "shape": "C2-C4-O9-C10 144°; C4-O9-C10-O11 -3°; O9-C10-O12-H21 -2°; C4-C13-C15-N16 56°; C13-C15-N16-H25 175°", "delta_e_kcal_per_mol": 1.59}
{"conformer": "3", "shape": "C2-C4-O9-C10 -79°; C4-O9-C10-O11 3°; O9-C10-O12-H21 180°; C4-C13-C15-N16 -127°; C13-C15-N16-H25 177°", "delta_e_kcal_per_mol": 2.07}
{"conformer": "4", "shape": "C2-C4-O9-C10 -78°; C4-O9-C10-O11 1°; O9-C10-O12-H21 180°; C4-C13-C15-N16 39°; C13-C15-N16-H25 -177°", "delta_e_kcal_per_mol": 2.14}